Geometry (computed, gas phase, Å, at the energy minimum)

37
C14H14N6O2S
H 2.254 -0.886 -1.169
O -4.867 -0.394 -0.841
H 2.591 1.433 1.288
H -1.374 1.191 -4.653
C -3.800 -0.658 -0.302
N 3.370 -2.236 4.396
C -1.318 -0.231 -0.005
S 3.806 -2.923 2.931
C -0.082 0.157 -0.481
H 2.050 1.202 -2.526
C -2.479 -0.214 -0.817
O -5.023 -1.928 1.202
C 1.001 1.051 -2.710
H -3.335 0.218 -2.726
N 2.486 -0.806 2.925
C -1.184 0.596 -2.616
C 0.737 2.524 1.216
H -3.048 -2.040 1.013
C 3.022 -1.669 2.085
C 1.735 1.543 0.622
H -5.592 -1.568 0.495
H 1.205 3.492 1.391
H -1.404 -0.518 1.035
C 2.978 -1.592 0.632
C 1.123 0.142 0.426
N -3.789 -1.376 0.859
C -0.017 0.580 -1.828
N 2.699 -1.163 4.211
C 2.157 -0.814 -0.091
H 3.665 -2.245 0.110
C -2.434 0.205 -2.131
H 2.112 1.919 -0.331
H -0.114 2.676 0.553
N 0.513 1.323 -3.905
H 0.361 2.155 2.170
H 0.800 -0.193 1.412
N -0.805 1.046 -3.841
SMILES: CC[C@H](/C=C\c1nnns1)c1cc(C(=O)NO)cc2[nH]ncc12

33
C12H15NO5
H -3.260 1.297 2.864
C 1.080 -0.234 -0.500
C 1.353 2.265 -0.329
C -0.385 -0.167 -0.119
O -2.217 -1.034 -3.160
H -4.116 0.094 0.973
C -2.750 -0.430 -0.591
H -1.215 1.008 4.289
H 3.389 -2.856 -0.372
C 3.054 -1.853 -0.631
C -3.080 0.019 0.671
C 1.888 0.921 0.083
O 0.680 2.484 -1.300
H -3.532 -0.700 -1.283
C -0.734 0.282 1.154
H 0.984 -2.366 -0.432
H 1.667 -1.647 1.016
O 1.745 3.241 0.518
H 1.966 0.884 1.169
H 1.151 -0.166 -1.582
H 3.049 -1.771 -1.718
H 0.028 0.591 1.852
O -0.102 -1.588 -2.722
C 1.661 -1.590 -0.076
H -1.933 -1.444 -3.986
H 3.791 -1.152 -0.240
N -2.419 0.734 2.867
C -1.140 -1.098 -2.344
C -1.415 -0.548 -0.997
H 2.912 0.874 -0.294
C -2.061 0.368 1.557
O -1.424 1.519 3.503
H 1.385 4.063 0.163
SMILES: CC[C@H](CC(=O)O)c1cc(NO)ccc1C(=O)O